Reaction enthalpies from bond strengths, computed (gas phase, 298.15 K, bond dissociation enthalpies in kcal/mol, machine-learned potential, ±0.5 kcal/mol)

CCCC(=O)N(C)CCl + ammonia (N) -> NCl + CCCC(=O)N(C)C: ΔH 32.4 kcal/mol
  broken: Cl-C in CCCC(=O)N(C)CCl 79.6, N-H in ammonia (N) 107.2
  formed: Cl-N in NCl 61.3, C-H in CCCC(=O)N(C)C 93.1